**Calculated conformers (gas phase, atoms numbered as in the SMILES, hydrogens last, machine-learned potential, ±0.1 kcal/mol)**

**OC[C@@]12CCCC[C@H]1CCCO2**

conformer,shape,ΔE (kcal/mol)
1,H13-O1-C2-C3 34°; O1-C2-C3-C4 66°; C2 on C3 axial; O12 on C3 equatorial; C9 on C8 equatorial; C2 on C3 axial; C4 on C3 equatorial; C7 on C8 equatorial; hydrogen bond O1-H···O12 2.13 Å,0.00
2,H13-O1-C2-C3 176°; O1-C2-C3-C4 56°; C2 on C3 axial; O12 on C3 equatorial; C9 on C8 equatorial; C2 on C3 axial; C4 on C3 equatorial; C7 on C8 equatorial,3.93
3,H13-O1-C2-C3 83°; O1-C2-C3-C4 -167°; C2 on C3 axial; O12 on C3 equatorial; C9 on C8 equatorial; C2 on C3 axial; C4 on C3 equatorial; C7 on C8 equatorial,5.11
4,H13-O1-C2-C3 -89°; O1-C2-C3-C4 -64°; C2 on C3 axial; O12 on C3 equatorial; C9 on C8 equatorial; C2 on C3 axial; C4 on C3 equatorial; C7 on C8 equatorial,6.21

**O=C(NCF)Nc1ccc(C(F)(F)F)cc1**

conformer,shape,ΔE (kcal/mol)
1,O1-C2-N3-C4 -169°; C2-N3-C4-F5 -74°; O1-C2-N6-C7 4°; C2-N6-C7-C8 -165°; C9-C10-C11-F12 152°,0.00
2,O1-C2-N3-C4 14°; C2-N3-C4-F5 82°; O1-C2-N6-C7 -2°; C2-N6-C7-C8 -4°; C9-C10-C11-F12 148°,0.12
3,O1-C2-N3-C4 13°; C2-N3-C4-F5 83°; O1-C2-N6-C7 1°; C2-N6-C7-C8 -6°; C9-C10-C11-F12 -115°,0.13
4,O1-C2-N3-C4 -12°; C2-N3-C4-F5 -82°; O1-C2-N6-C7 179°; C2-N6-C7-C8 48°; C9-C10-C11-F12 82°,1.19
5,O1-C2-N3-C4 -19°; C2-N3-C4-F5 -90°; O1-C2-N6-C7 170°; C2-N6-C7-C8 -42°; C9-C10-C11-F12 -137°,1.27

**CC(=O)NC[C@@H](F)C(N)=O**

conformer,shape,ΔE (kcal/mol)
1,C1-C2-N4-C5 174°; C2-N4-C5-C6 -92°; N4-C5-C6-F7 169°; C5-C6-C8-N9 -132°; C6-C8-N9-H18 4°; hydrogen bond N4-H···O10 2.25 Å,0.00
2,C1-C2-N4-C5 173°; C2-N4-C5-C6 -91°; N4-C5-C6-F7 169°; C5-C6-C8-N9 -131°; C6-C8-N9-H18 179°; hydrogen bond N4-H···O10 2.27 Å,0.01
3,C1-C2-N4-C5 -178°; C2-N4-C5-C6 -136°; N4-C5-C6-F7 172°; C5-C6-C8-N9 -123°; C6-C8-N9-H18 2°; hydrogen bond N4-H···O10 2.14 Å,0.16
4,C1-C2-N4-C5 -179°; C2-N4-C5-C6 111°; N4-C5-C6-F7 -73°; C5-C6-C8-N9 -137°; C6-C8-N9-H18 177°,0.99
5,C1-C2-N4-C5 -174°; C2-N4-C5-C6 74°; N4-C5-C6-F7 58°; C5-C6-C8-N9 -125°; C6-C8-N9-H18 -178°,1.37

**CSc1cccc(O)c1OC#N**

conformer,shape,ΔE (kcal/mol)
1,C1-S2-C3-C4 80°; C6-C7-O8-H19 179°; C7-C9-O10-C11 -121°,0.00
2,C1-S2-C3-C4 114°; C6-C7-O8-H19 -179°; C7-C9-O10-C11 113°,1.00
3,C1-S2-C3-C4 -3°; C6-C7-O8-H19 4°; C7-C9-O10-C11 69°,1.67
4,C1-S2-C3-C4 66°; C6-C7-O8-H19 -179°; C7-C9-O10-C11 118°,1.69
5,C1-S2-C3-C4 80°; C6-C7-O8-H19 -1°; C7-C9-O10-C11 -116°,2.52

**COC/C(Cc1ccc(N)cc1)=N/O**

conformer,shape,ΔE (kcal/mol)
1,C1-O2-C3-C4 69°; O2-C3-C4-C5 57°; C3-C4-C5-C6 77°; C4-C5-C6-C7 -105°; C8-C9-N10-H24 -27°,0.00
2,C1-O2-C3-C4 -71°; O2-C3-C4-C5 -52°; C3-C4-C5-C6 90°; C4-C5-C6-C7 76°; C8-C9-N10-H24 156°,0.02
3,C1-O2-C3-C4 72°; O2-C3-C4-C5 51°; C3-C4-C5-C6 -90°; C4-C5-C6-C7 106°; C8-C9-N10-H24 -27°,0.09
4,C1-O2-C3-C4 -178°; O2-C3-C4-C5 53°; C3-C4-C5-C6 69°; C4-C5-C6-C7 73°; C8-C9-N10-H24 27°,0.40
5,C1-O2-C3-C4 -175°; O2-C3-C4-C5 53°; C3-C4-C5-C6 67°; C4-C5-C6-C7 -106°; C8-C9-N10-H24 27°,0.46

**CN[C@@H]1CC[C@@](N)(/C=N/[C@@]2(N)CC[C@H](N)C[C@H](C(F)F)CC2)C1**

conformer,shape,ΔE (kcal/mol)
1,C1-N2-C3-C4 -67°; C5-C6-N7-H33 68°; C5-C6-C8-N9 -123°; C8-N9-C10-N11 124°; N9-C10-N11-H36 56°,0.00
2,C1-N2-C3-C4 -174°; C5-C6-N7-H33 -87°; C5-C6-C8-N9 -138°; C8-N9-C10-N11 3°; N9-C10-N11-H36 61°,0.12
3,C1-N2-C3-C4 -66°; C5-C6-N7-H33 79°; C5-C6-C8-N9 -112°; C8-N9-C10-N11 10°; N9-C10-N11-H36 90°,0.51
4,C1-N2-C3-C4 -172°; C5-C6-N7-H33 82°; C5-C6-C8-N9 -110°; C8-N9-C10-N11 16°; N9-C10-N11-H36 -160°,1.39
5,C1-N2-C3-C4 -171°; C5-C6-N7-H33 63°; C5-C6-C8-N9 -129°; C8-N9-C10-N11 179°; N9-C10-N11-H36 54°,2.13